Calculated enthalpies of isomers of C13H14N2 (gas phase, 298.15 K, ±3 kJ/mol)

isomer: relative enthalpy (kJ/mol)
- Cc1cccc([C@H](C)c2ncccn2)c1: 0.0
- CN(C)c1cncc(-c2ccccc2)c1: 54.2
- N#CC/C=C(\c1ccc(N)cc1)C1CC1: 146.0